Conformers, computed (gas phase, atoms numbered as in the SMILES, hydrogens last, ±0.4 kJ/mol):

CC[C@@H](SC)c1ccc(NO)nn1:

conformer,shape,relative energy (kJ/mol)
1,C1-C2-C3-S4 66°; C2-C3-S4-C5 -174°; C2-C3-C6-C7 -61°; C8-C9-N10-O11 -37°; C9-N10-O11-H26 127°,0.0
2,C1-C2-C3-S4 170°; C2-C3-S4-C5 64°; C2-C3-C6-C7 154°; C8-C9-N10-O11 -37°; C9-N10-O11-H26 126°,1.7
3,C1-C2-C3-S4 176°; C2-C3-S4-C5 -174°; C2-C3-C6-C7 -60°; C8-C9-N10-O11 171°; C9-N10-O11-H26 6°; hydrogen bond O11-H···N12 1.89 Å,2.3
4,C1-C2-C3-S4 62°; C2-C3-S4-C5 62°; C2-C3-C6-C7 157°; C8-C9-N10-O11 -37°; C9-N10-O11-H26 127°,2.6

CC[C@@H](SC)c1nccc(C#C[C@@H]2CCC[C@@]3(OC)C[C@@H]23)n1:

conformer,shape,relative energy (kJ/mol)
1,C1-C2-C3-S4 177°; C2-C3-S4-C5 -166°; C2-C3-C6-N7 -38°; C16-C17-O18-C19 -74°,0.0
2,C1-C2-C3-S4 172°; C2-C3-S4-C5 55°; C2-C3-C6-N7 140°; C16-C17-O18-C19 70°,0.5
3,C1-C2-C3-S4 177°; C2-C3-S4-C5 -167°; C2-C3-C6-N7 -39°; C16-C17-O18-C19 70°,0.6
4,C1-C2-C3-S4 58°; C2-C3-S4-C5 51°; C2-C3-C6-N7 136°; C16-C17-O18-C19 -74°,0.6
5,C1-C2-C3-S4 71°; C2-C3-S4-C5 -163°; C2-C3-C6-N7 -36°; C16-C17-O18-C19 -73°,2.5

CC[C@@H](SC)c1nccc(C#C[C@H]2CCC[C@@]3(OC)C[C@@H]23)n1:

conformer,shape,relative energy (kJ/mol)
1,C1-C2-C3-S4 177°; C2-C3-S4-C5 -167°; C2-C3-C6-N7 143°; C16-C17-O18-C19 71°,0.0
2,C1-C2-C3-S4 177°; C2-C3-S4-C5 -167°; C2-C3-C6-N7 142°; C16-C17-O18-C19 -72°,0.2
3,C1-C2-C3-S4 172°; C2-C3-S4-C5 55°; C2-C3-C6-N7 140°; C16-C17-O18-C19 -72°,0.2
4,C1-C2-C3-S4 59°; C2-C3-S4-C5 50°; C2-C3-C6-N7 135°; C16-C17-O18-C19 -73°,1.1
5,C1-C2-C3-S4 59°; C2-C3-S4-C5 51°; C2-C3-C6-N7 -41°; C16-C17-O18-C19 -73°,2.3

CC[C@@H](Sc1ccccc1C)[C@@H]1CCO[C@@H](C(=O)O)S1:

conformer,shape,relative energy (kJ/mol)
1,C1-C2-C3-S4 61°; C2-C3-S4-C5 163°; C3-S4-C5-C6 -119°; C2-C3-C12-C13 62°; O15-C16-C17-O18 35°; C3 on C12 equatorial; C17 on C16 axial,0.0
2,C1-C2-C3-S4 -67°; C2-C3-S4-C5 -76°; C3-S4-C5-C6 -6°; C2-C3-C12-C13 171°; O15-C16-C17-O18 42°; C3 on C12 equatorial; C17 on C16 axial,4.6
3,C1-C2-C3-S4 68°; C2-C3-S4-C5 -179°; C3-S4-C5-C6 56°; C2-C3-C12-C13 65°; O15-C16-C17-O18 -19°; C3 on C12 equatorial; C17 on C16 axial,7.1
4,C1-C2-C3-S4 62°; C2-C3-S4-C5 60°; C3-S4-C5-C6 -71°; C2-C3-C12-C13 -62°; O15-C16-C17-O18 39°; C3 on C12 equatorial; C17 on C16 axial,11.7
5,C1-C2-C3-S4 -69°; C2-C3-S4-C5 -60°; C3-S4-C5-C6 108°; C2-C3-C12-C13 176°; O15-C16-C17-O18 11°; C3 on C12 axial; C17 on C16 equatorial,15.2

CC[C@@H](Sc1ccccc1C)[C@H]1CCO[C@@H](C(=O)O)S1:

conformer,shape,relative energy (kJ/mol)
1,C1-C2-C3-S4 175°; C2-C3-S4-C5 -70°; C3-S4-C5-C6 -69°; C2-C3-C12-C13 173°; O15-C16-C17-O18 -173°; C3 on C12 equatorial; C17 on C16 equatorial; hydrogen bond O19-H···O15 1.90 Å,0.0
2,C1-C2-C3-S4 176°; C2-C3-S4-C5 -74°; C3-S4-C5-C6 101°; C2-C3-C12-C13 172°; O15-C16-C17-O18 -173°; C3 on C12 equatorial; C17 on C16 equatorial; hydrogen bond O19-H···O15 1.91 Å,0.0
3,C1-C2-C3-S4 173°; C2-C3-S4-C5 -174°; C3-S4-C5-C6 60°; C2-C3-C12-C13 -41°; O15-C16-C17-O18 13°; C3 on C12 equatorial; C17 on C16 equatorial,6.3
4,C1-C2-C3-S4 -179°; C2-C3-S4-C5 -160°; C3-S4-C5-C6 59°; C2-C3-C12-C13 172°; O15-C16-C17-O18 12°; C3 on C12 equatorial; C17 on C16 equatorial,6.7
5,C1-C2-C3-S4 77°; C2-C3-S4-C5 -162°; C3-S4-C5-C6 -100°; C2-C3-C12-C13 -55°; O15-C16-C17-O18 11°,10.1

CC[C@@H](c1c(NN)c[nH]c1NO)S(C)(=O)=O:

conformer,shape,relative energy (kJ/mol)
1,C1-C2-C3-C4 65°; C2-C3-C4-C5 -129°; C4-C5-N6-N7 83°; C5-N6-N7-H24 -90°; N9-C10-N11-O12 -15°; hydrogen bond N11-H···O16 2.01 Å,0.0
2,C1-C2-C3-C4 65°; C2-C3-C4-C5 -134°; C4-C5-N6-N7 82°; C5-N6-N7-H24 -90°; N9-C10-N11-O12 -75°; hydrogen bond O12-H···O16 1.91 Å,4.8
3,C1-C2-C3-C4 172°; C2-C3-C4-C5 -131°; C4-C5-N6-N7 169°; C5-N6-N7-H24 -34°; N9-C10-N11-O12 -15°; hydrogen bond N11-H···O16 2.03 Å,6.9
4,C1-C2-C3-C4 171°; C2-C3-C4-C5 -128°; C4-C5-N6-N7 67°; C5-N6-N7-H24 77°; N9-C10-N11-O12 -17°; hydrogen bond N11-H···O16 2.01 Å,8.4
5,C1-C2-C3-C4 -59°; C2-C3-C4-C5 -111°; C4-C5-N6-N7 82°; C5-N6-N7-H24 25°; N9-C10-N11-O12 -29°; hydrogen bond N11-H···O15 1.94 Å,10.3